## Geometry and vibrations, computed (isolated molecules, Å, at the energy minimum)

### C[S@@](=O)COC(=S)CC1CCC1, C8H14O2S2

26
C[S@@](=O)COC(=S)CC1CCC1
O -1.8679 -1.8853 -1.4582
H 2.1368 1.2626 -0.2366
H 2.7284 0.1799 3.1696
H -3.4714 -0.2701 -3.1724
H 3.4311 -0.0037 1.5485
C 1.1726 -1.1902 0.8486
C -3.7334 -0.1308 -2.1248
H 0.1903 -1.6421 0.7339
C 1.2669 0.2359 1.4374
H -0.9629 0.1331 -2.9284
C 1.3440 1.4323 0.4943
S -2.3125 -0.5209 -1.0946
C 2.0824 -1.6647 2.0028
C 2.5547 -0.2032 2.1665
H -4.5139 -0.8322 -1.8430
H -4.0545 0.8901 -1.9248
O 0.0058 0.7520 -1.2759
H 1.5524 2.3415 1.0535
C -1.2083 0.6241 -1.9891
H -1.6913 1.5901 -2.1227
H 1.4962 -1.9867 2.8617
H 2.8331 -2.4186 1.7806
H 1.6936 -1.2411 -0.1079
C 0.0417 1.5899 -0.2255
S -1.1789 2.5615 0.2458
H 0.4651 0.3968 2.1607

Vibrational wavenumbers, cm⁻¹: 19, 34, 42, 72, 78, 127, 166, 208, 221, 260, 289, 325, 338, 378, 390, 433, 570, 600, 667, 684, 702, 752, 772, 801, 884, 914, 922, 938, 954, 966, 976, 981, 1024, 1081, 1101, 1121, 1128, 1188, 1206, 1238, 1252, 1259, 1265, 1273, 1281, 1296, 1303, 1324, 1335, 1351, 1380, 1448, 1457, 1476, 1480, 1483, 1492, 1517, 3042, 3048, 3053, 3058, 3065, 3068, 3071, 3117, 3124, 3127, 3137, 3146, 3155, 3161
Zero-point energy: 559.8 kJ/mol
Entropy at 298.15 K (vibrations below 60 cm^-1 counted as 60): 492.2 J/(mol K)
Rotational constants (GHz): 1.035, 0.465, 0.357

### C[S@@](=O)COC(=S)CCF, C5H9FO2S2

19
C[S@@](=O)COC(=S)CCF
H -2.2801 -0.6348 0.7933
H -1.5948 -0.9269 3.1626
O 1.6069 1.8352 -3.1177
C 1.0525 2.2777 -0.5698
H -0.0561 -1.6513 2.6217
S 0.5099 -2.6773 -0.3147
C -0.4825 -1.4186 -0.0454
H 0.3137 -0.6576 -2.6087
H 1.0829 3.3625 -0.6318
H 1.5198 -0.3283 -1.3343
H 0.3598 1.9588 0.2070
H -1.9544 -2.3422 1.1766
H 2.0522 1.8825 -0.3967
O -0.4748 -0.2674 -0.7238
F -0.3034 0.3057 2.2424
C -1.5078 -1.3580 1.0519
C 0.5284 -0.0785 -1.7120
S 0.4857 1.6805 -2.1633
C -0.8579 -0.9620 2.3627

Vibrational wavenumbers, cm⁻¹: 31, 43, 54, 85, 123, 175, 210, 229, 236, 288, 324, 367, 418, 422, 535, 661, 686, 720, 816, 878, 891, 952, 967, 1016, 1030, 1076, 1100, 1117, 1199, 1208, 1238, 1275, 1301, 1335, 1353, 1373, 1423, 1460, 1469, 1471, 1485, 1520, 3043, 3063, 3071, 3074, 3131, 3138, 3141, 3152, 3161
Zero-point energy: 374.0 kJ/mol
Entropy at 298.15 K (vibrations below 60 cm^-1 counted as 60): 458.7 J/(mol K)
Rotational constants (GHz): 1.457, 0.569, 0.450

### C[S@@](=O)COC(=S)CN, C4H9NO2S2

18
C[S@@](=O)COC(=S)CN
H -1.8531 2.2945 1.1453
H 0.6566 2.0965 2.6372
H -0.5095 0.9601 2.6099
C -0.7748 2.4368 1.2271
S 0.9318 2.3742 -0.9829
H 0.2779 -3.9771 -1.5462
H -0.5573 3.4966 1.1394
H 1.4745 -2.6615 -1.6369
O 0.2298 -2.4333 0.8947
H -0.0069 -2.6136 -2.6568
C -0.1168 1.7176 0.0730
N -0.3391 1.9542 2.5285
S -0.4655 -2.0925 -0.3635
C 0.4168 -2.9105 -1.6989
C 0.1163 -0.4466 -0.8429
O -0.5025 0.4348 0.0769
H -0.1796 -0.2153 -1.8671
H 1.2015 -0.4148 -0.7369

Vibrational wavenumbers, cm⁻¹: 37, 41, 51, 110, 160, 201, 214, 240, 299, 309, 351, 376, 415, 524, 633, 693, 742, 781, 889, 895, 909, 954, 984, 1060, 1110, 1128, 1160, 1230, 1239, 1295, 1319, 1339, 1368, 1406, 1453, 1465, 1477, 1484, 1669, 3042, 3045, 3062, 3118, 3146, 3150, 3162, 3504, 3591
Zero-point energy: 363.9 kJ/mol
Entropy at 298.15 K (vibrations below 60 cm^-1 counted as 60): 442.9 J/(mol K)
Rotational constants (GHz): 1.922, 0.635, 0.510

### C[S@@](=O)COC(=S)Cc1ccc(C(F)(F)F)cc1, C11H11F3O2S2

29
C[S@@](=O)COC(=S)Cc1ccc(C(F)(F)F)cc1
H 0.2819 3.0342 -0.9862
H -1.2181 -1.0363 2.7200
H -1.1241 -1.6311 -1.8105
C -2.4030 2.7778 -1.1288
C -0.6081 -0.2303 2.3157
C -1.7714 0.3937 -1.5402
C -0.0222 2.0133 -1.1649
H 1.9773 1.2408 -1.1504
F -1.9525 3.9719 -1.5240
F -2.7643 2.9051 0.1581
H -0.9301 0.7254 2.7222
C 1.2958 -2.1063 2.0605
C 2.1107 -1.6126 -0.1215
S 1.0901 -0.4676 2.8452
H -0.6475 -0.2049 1.2272
H 0.5243 -2.7576 2.4633
H 2.4119 -1.1496 -2.1681
C -1.3717 1.7028 -1.3013
H -2.8203 0.1606 -1.6520
F -3.5171 2.5192 -1.8196
S 3.6311 -1.3124 0.3593
C 1.5810 -1.4073 -1.5178
C 0.9271 1.0057 -1.2648
C 0.5388 -0.3144 -1.4956
H 1.1341 -2.3406 -1.8622
C -0.8145 -0.6101 -1.6340
O 1.0641 -0.7796 4.2933
O 1.1020 -2.0386 0.6595
H 2.2948 -2.4513 2.3177

Vibrational wavenumbers, cm⁻¹: 11, 18, 31, 36, 54, 65, 74, 118, 164, 204, 206, 243, 257, 266, 317, 326, 346, 369, 390, 406, 412, 419, 507, 553, 584, 588, 605, 644, 662, 678, 729, 761, 764, 789, 834, 859, 873, 892, 924, 948, 978, 995, 1016, 1039, 1061, 1091, 1111, 1125, 1146, 1177, 1207, 1211, 1218, 1229, 1239, 1285, 1318, 1335, 1338, 1351, 1359, 1364, 1448, 1453, 1459, 1473, 1479, 1558, 1630, 1667, 3039, 3065, 3080, 3141, 3147, 3154, 3162, 3182, 3187, 3211, 3211
Zero-point energy: 543.5 kJ/mol
Entropy at 298.15 K (vibrations below 60 cm^-1 counted as 60): 577.2 J/(mol K)
Rotational constants (GHz): 0.548, 0.196, 0.165

### C[S@@](=O)COC(=S)Cc1ccc(N)cc1, C10H13NO2S2

28
C[S@@](=O)COC(=S)Cc1ccc(N)cc1
C 1.1951 -0.8560 2.3138
H 2.5594 -1.1431 -0.7794
S -3.1513 0.3278 -0.8336
C 0.6424 1.0488 0.9326
C -2.2050 1.1205 -2.1687
C 1.3700 0.5205 -0.1330
O -3.0653 1.2021 0.3567
C 2.0020 -0.7087 0.0407
H -2.1983 0.4646 -3.0393
H 2.4176 -2.3453 1.3635
O -0.8927 1.4536 -1.7560
N 1.0580 -1.5667 3.5069
H 0.1129 1.9842 0.8116
H -2.5024 -1.6516 0.2269
H -1.0766 -0.6828 -0.2207
H 1.3713 2.2909 -1.3515
H 0.8522 -0.9953 4.3089
H 2.2723 0.9248 -2.0457
S 0.1458 -0.3227 -3.4346
C -2.0429 -1.0545 -0.5566
C 0.1651 0.7943 -2.2492
H -2.7230 2.0545 -2.3730
H -0.0295 0.7925 2.9493
C 1.3908 1.2083 -1.4788
H 1.8084 -2.2096 3.6964
C 0.5535 0.3724 2.1402
C 1.9204 -1.3908 1.2471
H -1.9503 -1.6328 -1.4745

Vibrational wavenumbers, cm⁻¹: 24, 34, 42, 69, 80, 111, 160, 209, 230, 239, 244, 286, 325, 333, 350, 366, 406, 417, 447, 485, 513, 570, 610, 637, 651, 668, 708, 717, 760, 799, 830, 844, 860, 891, 933, 954, 956, 972, 994, 1034, 1048, 1094, 1116, 1143, 1150, 1201, 1216, 1234, 1263, 1292, 1308, 1319, 1333, 1343, 1359, 1368, 1444, 1455, 1473, 1477, 1479, 1557, 1633, 1656, 1673, 3045, 3064, 3066, 3145, 3146, 3155, 3158, 3169, 3177, 3185, 3196, 3569, 3672
Zero-point energy: 575.0 kJ/mol
Entropy at 298.15 K (vibrations below 60 cm^-1 counted as 60): 524.4 J/(mol K)
Rotational constants (GHz): 0.637, 0.375, 0.282

### CSCC(=S)OCBr, C4H7BrOS2

15
CSCC(=S)OCBr
H 0.2497 2.8690 -0.8519
C -0.7985 -2.2962 -0.3594
S 0.5898 -1.8535 0.6974
O 0.9997 1.2881 0.2401
H -0.9458 -1.5635 -1.1489
S -1.6103 1.1882 -0.2041
H -1.7100 -2.4018 0.2248
C -0.0694 -0.3606 1.4846
C 1.1162 2.2195 -0.7978
H -1.0305 -0.5727 1.9434
H -0.5429 -3.2555 -0.8033
C -0.2091 0.7475 0.4899
Br 1.2524 1.3346 -2.5197
H 2.0473 2.7452 -0.6402
H 0.6612 -0.0884 2.2451

Vibrational wavenumbers, cm⁻¹: 26, 45, 76, 89, 169, 186, 259, 309, 316, 374, 556, 601, 655, 717, 742, 772, 864, 947, 981, 997, 1067, 1132, 1227, 1252, 1269, 1317, 1354, 1363, 1454, 1471, 1476, 1488, 3045, 3076, 3118, 3139, 3147, 3150, 3214
Zero-point energy: 283.8 kJ/mol
Entropy at 298.15 K (vibrations below 60 cm^-1 counted as 60): 429.7 J/(mol K)
Rotational constants (GHz): 1.371, 0.584, 0.514